Geometry of OCCC/C(O)=C\Cc1ccccc1, C12H16O2, calculated (gas phase, Å, at the energy minimum):

30
OCCC/C(O)=C\Cc1ccccc1 C12H16O2
H -3.1188 0.6195 -1.1990
H 1.1524 2.7825 0.2760
C 2.8834 1.5295 0.0812
O 0.6472 -0.2961 -2.0816
H -0.1158 -2.1151 -2.5441
C -0.6060 1.1782 1.5664
C -2.1388 0.2131 -0.9384
C -1.7293 -0.8154 -1.9950
H 0.7745 -1.1747 1.8497
H 3.4614 2.2846 -0.4325
C 0.8050 0.8453 1.1278
H -1.4300 1.0397 -0.9400
H -1.8137 -0.3596 -2.9822
O -3.1165 -1.4223 0.4510
C -1.5757 0.0286 1.5261
H 4.4410 0.0528 0.0080
C 3.4336 0.2769 0.3276
H -2.4150 -1.6630 -1.9607
H 3.0878 -1.6712 1.1592
H 0.9216 0.0868 -1.2450
H -0.5663 1.5619 2.5883
H -3.1742 -1.7617 1.3477
C 2.6713 -0.6913 0.9726
C -0.3066 -1.3174 -1.8261
C 1.3677 -0.4094 1.3665
H -0.9699 2.0046 0.9548
C -2.2339 -0.3737 0.4332
H -1.7524 -0.5101 2.4522
H -0.1635 -1.7318 -0.8240
C 1.5799 1.8088 0.4803

Rotational constants (GHz): 1.073, 0.498, 0.418